Proton affinities of CN(C)C(=O)c1nnnc(C#Cc2nnc(NO)s2)c1C#CCl, calculated (isolated molecules, 298.15 K, ±0.8 kcal/mol):

ion formed                                    atom  proton affinity (kcal/mol)
CN(C)C(=O)c1[nH+]nnc(C#Cc2nnc(NO)s2)c1C#CCl   N     220.0
CN(C)C(=O)c1n[nH+]nc(C#Cc2nnc(NO)s2)c1C#CCl   N     220.0
CN(C)C(=O)c1nnnc(C#Cc2[nH+]nc(NO)s2)c1C#CCl   N     217.6
CN(C)C(=O)c1nn[nH+]c(C#Cc2nnc(NO)s2)c1C#CCl   N     217.3
CN(C)C(=[OH+])c1nnnc(C#Cc2nnc(NO)s2)c1C#CCl   O     216.8
CN(C)C(=O)c1nnnc(C#Cc2n[nH+]c(NO)s2)c1C#CCl   N     214.2
CN(C)C(=O)c1nnnc(C#Cc2nnc([NH2+]O)s2)c1C#CCl  N     189.4